# Electron affinities of radicals, computed (gas phase, 298.15 K, ±1.9 kJ/mol)

{"radical": "CC(=C=O)[CH]C#N", "anion": "CC(=C=O)[CH-]C#N", "electron_affinity_kj_per_mol": 144}
{"radical": "CC(=C=O)[CH]C(=O)O", "anion": "CC(=C=O)[CH-]C(=O)O", "electron_affinity_kj_per_mol": 157}
{"radical": "CC(=C=O)C[O]", "anion": "CC(=C=O)C[O-]", "electron_affinity_kj_per_mol": 227}
{"radical": "CC(=C=O)CC([O])=O", "anion": "CC(=C=O)CC(=O)[O-]", "electron_affinity_kj_per_mol": 351}